Isomers, computed (gas phase, 298.15 K, machine-learned potential, ±3 kJ/mol)

**C8H15N2O2P**

| isomer | ΔH relative to the lowest isomer listed (kJ/mol) |
| --- | --- |
| C[P@@](CN)[C@@](C)(O)Cc1ncco1 | 103 |
| COCc1cc(P(C)C)oc1NN | 258 |
| CN(C)[C@@H]1C(=O)NC(=O)[C@H]1P(C)C | 0 |
| CC(C)c1nnoc1OCP(C)C | 256 |

**C11H18N4O2**

| isomer | ΔH relative to the lowest isomer listed (kJ/mol) |
| --- | --- |
| CNc1nc(OC)cc([C@@H](C)CCC(N)=O)n1 | 0 |
| CN(c1ncn[nH]1)[C@@H]1CO[C@H]2COCC[C@@H]2C1 | 199 |
| c1noc(O[C@@H]2CN[C@H]3CCNCC[C@@H]3C2)n1 | 260 |
| CCC(=O)Nc1ccc(OCN(C)C)nc1N | 68 |
| CN[C@@H]1C[C@H](O)CC[C@H]1OCc1ccnnn1 | 341 |
| ON[C@@H]1CCCC[C@H](COc2cncnn2)C1 | 390 |
| CC(C)[C@@H]1[C@@H](C(=O)OC2NCCN2)CN1C#N | 212 |
| Nc1cc(CO[C@@H]2C[C@H]3CCN[C@@H]3CN2)no1 | 281 |

**C13H21NO4**

| isomer | ΔH relative to the lowest isomer listed (kJ/mol) |
| --- | --- |
| C=C[C@@]1(C(=O)OC)C[C@@H]2OC[C@H](CCNO)C[C@@H]21 | 223 |
| COC(=O)[C@@H]1CCC[C@@H]2C[C@](O)(/C=N\O)CC[C@H]21 | 0 |